Calculated conformers (isolated molecules, atoms numbered as in the SMILES, hydrogens last, ±0.1 kcal/mol)

CCOc1nnc(OC)cc1NN:

conformer: shape | ΔE (kcal/mol)
- 1: C1-C2-O3-C4 180°; C2-O3-C4-N5 0°; N6-C7-O8-C9 0°; C10-C11-N12-N13 -17°; C11-N12-N13-H24 78° | 0.00
- 2: C1-C2-O3-C4 -81°; C2-O3-C4-N5 -2°; N6-C7-O8-C9 0°; C10-C11-N12-N13 -17°; C11-N12-N13-H24 78° | 0.42
- 3: C1-C2-O3-C4 80°; C2-O3-C4-N5 2°; N6-C7-O8-C9 0°; C10-C11-N12-N13 -18°; C11-N12-N13-H24 79° | 0.44
- 4: C1-C2-O3-C4 -179°; C2-O3-C4-N5 -1°; N6-C7-O8-C9 -1°; C10-C11-N12-N13 -17°; C11-N12-N13-H24 -98° | 0.80
- 5: C1-C2-O3-C4 80°; C2-O3-C4-N5 1°; N6-C7-O8-C9 0°; C10-C11-N12-N13 -17°; C11-N12-N13-H24 -98° | 1.22

C(=N/[C@H]1CSC[C@H]2OCO[C@H]2C1)/c1nnn[nH]1:

- 1: C1-N2-C3-C4 150°; N2-C1-C13-N14 12° | 0.00
- 2: C1-N2-C3-C4 84°; N2-C1-C13-N14 169° | 0.70
- 3: C1-N2-C3-C4 149°; N2-C1-C13-N14 9° | 3.16

C(=N/[C@H]1CSC[C@@H]2OCO[C@@H]2C1)/c1nnn[nH]1:

- 1: C1-N2-C3-C4 150°; N2-C1-C13-N14 -173°; hydrogen bond N17-H···O10 1.85 Å | 0.00
- 2: C1-N2-C3-C4 136°; N2-C1-C13-N14 -159°; hydrogen bond N17-H···O10 1.79 Å | 0.30
- 3: C1-N2-C3-C4 145°; N2-C1-C13-N14 9° | 5.37
- 4: C1-N2-C3-C4 88°; N2-C1-C13-N14 -17° | 5.40
- 5: C1-N2-C3-C4 87°; N2-C1-C13-N14 163° | 6.45

Nc1ccnc2c1C[C@](Cl)(C(=O)[C@H]1COCO1)CC2:

- 1: H20-N1-C2-C3 -155°; C8-C9-C11-O12 -6°; C9-C11-C13-C14 -110° | 0.00
- 2: H20-N1-C2-C3 -18°; C8-C9-C11-O12 -114°; C9-C11-C13-C14 114° | 0.03
- 3: H20-N1-C2-C3 -157°; C8-C9-C11-O12 6°; C9-C11-C13-C14 -132° | 0.06
- 4: H20-N1-C2-C3 -152°; C8-C9-C11-O12 -120°; C9-C11-C13-C14 -125° | 0.81
- 5: H20-N1-C2-C3 -153°; C8-C9-C11-O12 -53°; C9-C11-C13-C14 73° | 0.84